# Bond dissociation enthalpies, computed (isolated molecules, 298.15 K, some bonds left out, machine-learned potential, ±2 kJ/mol)

## CC(C)(C)C1CCCCC1N

bond	radicals formed	bond dissociation enthalpy (kJ/mol)
C-C	tert-butyl radical (C[C](C)C) + NC1[CH]CCCC1	338
C-C	methyl radical ([CH3]) + C[C](C)C1CCCCC1N	342
C-N	CC(C)(C)C1[CH]CCCC1 + amino radical ([NH2])	347
C-H	CC(C)(C)C1CCCC[C]1N + hydrogen atom ([H])	383
C-H	CC(C)(C)[C]1CCCCC1N + hydrogen atom ([H])	401
C-H	CC(C)(C)C1[CH]CCCC1N + hydrogen atom ([H])	408
C-H	CC(C)(C)C1CC[CH]CC1N + hydrogen atom ([H])	410
N-H	CC(C)(C)C1CCCCC1[NH] + hydrogen atom ([H])	413
C-H	CC(C)(C)C1C[CH]CCC1N + hydrogen atom ([H])	413
C-H	CC(C)(C)C1CCC[CH]C1N + hydrogen atom ([H])	414
C-H	[CH2]C(C)(C)C1CCCCC1N + hydrogen atom ([H])	420

## C=CC(CC=O)CC1CCC1

bond	radicals formed	bond dissociation enthalpy (kJ/mol)
C-C	C=C[CH]CC1CCC1 + [CH2]C=O	285
C-C	C=C[CH]CC=O + [CH2]C1CCC1	309
C-H	C=C[C](CC=O)CC1CCC1 + hydrogen atom ([H])	352
C-C	[CH2]C(C=C)CC1CCC1 + formyl radical ([CH]=O)	352
C-H	C=CC(C[C]=O)CC1CCC1 + hydrogen atom ([H])	372
C-H	C=CC([CH]C=O)CC1CCC1 + hydrogen atom ([H])	380
C-C	[CH2]C(C=C)CC=O + [CH]1CCC1	383
C-H	C=CC(CC=O)C[C]1CCC1 + hydrogen atom ([H])	412
C-C	vinyl radical ([CH]=C) + O=CC[CH]CC1CCC1	417
C-H	C=CC([CH]C1CCC1)CC=O + hydrogen atom ([H])	417
C-H	C=CC(CC=O)CC1C[CH]C1 + hydrogen atom ([H])	418
C-H	C=CC(CC=O)CC1[CH]CC1 + hydrogen atom ([H])	420
C-H	C=[C]C(CC=O)CC1CCC1 + hydrogen atom ([H])	451
C-H	[CH]=CC(CC=O)CC1CCC1 + hydrogen atom ([H])	465

## O=[N+]([O-])c1ccc(F)o1

bond	radicals formed	bond dissociation enthalpy (kJ/mol)
C-N	O=[N+][O-] + Fc1cc[c]o1	317
C-H	O=[N+]([O-])c1[c]cc(F)o1 + hydrogen atom ([H])	512
C-H	O=[N+]([O-])c1c[c]c(F)o1 + hydrogen atom ([H])	513
C-F	O=[N+]([O-])c1cc[c]o1 + fluorine atom ([F])	547

## CC(=O)C=CCS(C)(=O)=O

bond	radicals formed	bond dissociation enthalpy (kJ/mol)
C-S	[CH2]C=CC(C)=O + C[S](=O)=O	229
C-S	CC(=O)C=CC[S](=O)=O + methyl radical ([CH3])	305
C-C	methyl radical ([CH3]) + CS(=O)(=O)CC=C[C]=O	357
C-H	CC(=O)C=C[CH]S(C)(=O)=O + hydrogen atom ([H])	363
C-H	[CH2]C(=O)C=CCS(C)(=O)=O + hydrogen atom ([H])	401
C-C	acetyl radical (C[C]=O) + [CH]=CCS(C)(=O)=O	402
C-C	[CH]=CC(C)=O + [CH2]S(C)(=O)=O	435
C-H	[CH2]S(=O)(=O)CC=CC(C)=O + hydrogen atom ([H])	437
C-H	CC(=O)C=[C]CS(C)(=O)=O + hydrogen atom ([H])	456
C-H	CC(=O)[C]=CCS(C)(=O)=O + hydrogen atom ([H])	457

## O=C(Nc1cc[nH]c1)n1ccnc1

bond	radicals formed	bond dissociation enthalpy (kJ/mol)
C-N	O=[C]Nc1cc[nH]c1 + C1=CN=C[N]1	348
C-N	O=[C]n1ccnc1 + [NH]c1cc[nH]c1	351
N-H	O=C([N]c1cc[nH]c1)n1ccnc1 + hydrogen atom ([H])	361
N-H	O=C(NC1=C[N]C=C1)n1ccnc1 + hydrogen atom ([H])	387
C-H	O=C(Nc1cc[nH]c1)n1[c]ncc1 + hydrogen atom ([H])	479
C-H	O=C(Nc1cc[nH]c1)n1c[c]nc1 + hydrogen atom ([H])	492
C-H	O=C(Nc1cc[nH]c1)n1[c]cnc1 + hydrogen atom ([H])	496
C-H	O=C(Nc1[c]c[nH]c1)n1ccnc1 + hydrogen atom ([H])	502
C-H	O=C(Nc1c[c][nH]c1)n1ccnc1 + hydrogen atom ([H])	503
C-H	O=C(Nc1[c][nH]cc1)n1ccnc1 + hydrogen atom ([H])	510

## C#Cc1cccc(C=CCC2CC2)c1

bond	radicals formed	bond dissociation enthalpy (kJ/mol)
C-H	C#Cc1cccc(C=C[CH]C2CC2)c1 + hydrogen atom ([H])	332
C-C	C#Cc1cccc(C=C[CH2])c1 + [CH]1CC1	333
C-C	[CH]=Cc1cccc(C#C)c1 + [CH2]C1CC1	412
C-H	C#Cc1cccc([C]=CCC2CC2)c1 + hydrogen atom ([H])	437
C-H	C#Cc1cccc(C=CC[C]2CC2)c1 + hydrogen atom ([H])	447
C-H	C#Cc1cccc(C=[C]CC2CC2)c1 + hydrogen atom ([H])	451
C-H	C#Cc1cccc(C=CCC2[CH]C2)c1 + hydrogen atom ([H])	456
C-H	C#Cc1cc[c]c(C=CCC2CC2)c1 + hydrogen atom ([H])	470
C-H	C#Cc1c[c]cc(C=CCC2CC2)c1 + hydrogen atom ([H])	472
C-H	C#Cc1[c]c(C=CCC2CC2)ccc1 + hydrogen atom ([H])	474
C-H	C#Cc1[c]ccc(C=CCC2CC2)c1 + hydrogen atom ([H])	478
C-C	C#Cc1c[c]ccc1 + [CH]=CCC1CC1	489
C-H	[C]#Cc1cccc(C=CCC2CC2)c1 + hydrogen atom ([H])	546
C-C	[C]#C + [c]1cccc(C=CCC2CC2)c1	584

## C#CCC(C)OC(=O)CB(O)O

bond	radicals formed	bond dissociation enthalpy (kJ/mol)
C-C	C#C[CH2] + C[CH]OC(=O)CB(O)O	327
C-C	C#CC[CH]OC(=O)CB(O)O + methyl radical ([CH3])	385
C-H	C#C[CH]C(C)OC(=O)CB(O)O + hydrogen atom ([H])	386
C-O	C#CC[CH]C + [O]C(=O)CB(O)O	388
C-H	C#CCC(C)OC(=O)[CH]B(O)O + hydrogen atom ([H])	393
C-C	C#CCC(C)O[C]=O + [CH2]B(O)O	394
C-H	C#CC[C](C)OC(=O)CB(O)O + hydrogen atom ([H])	421
C-O	C#CCC(C)[O] + O=[C]CB(O)O	428
C-H	C#CCC([CH2])OC(=O)CB(O)O + hydrogen atom ([H])	431
C-B	C#CCC(C)OC([CH2])=O + O[B]O	439
O-H	C#CCC(C)OC(=O)CB([O])O + hydrogen atom ([H])	488
C-C	[C]#C + [CH2]C(C)OC(=O)CB(O)O	527
C-H	[C]#CCC(C)OC(=O)CB(O)O + hydrogen atom ([H])	558
B-O	C#CCC(C)OC(=O)C[B]O + hydroxyl radical ([OH])	630